Proton affinities, computed (gas phase, 298.15 K, ±1.9 kJ/mol)

**FCCN=C=S**

| ion formed | atom | proton affinity (kJ/mol) |
| --- | --- | --- |
| FCC[NH+]=C=S | N | 802 |
| FCCN=C=[SH+] | S | 788 |

**N#CC1CCN(N)CC1**

| ion formed | atom | proton affinity (kJ/mol) |
| --- | --- | --- |
| N#CC1CC[NH+](N)CC1 | N | 915 |
| N#CC1CCN([NH3+])CC1 | N | 877 |
| [NH+]#CC1CCN(N)CC1 | N | 808 |